**Bond lengths and angles, calculated (isolated molecules, atoms numbered as in the SMILES, hydrogens last)**

CS(=O)(=O)[C@@H]1C[C@H]2CCC[C@@H]2N[C@@H]1C(=O)Oc1nn[nH]n1:

bond     length (Å)
C1-S2    1.765
S2=O3    1.435
S2=O4    1.438
S2-C5    1.807
C5-C6    1.541
C6-C7    1.516
C7-C8    1.521
C8-C9    1.552
C9-C10   1.550
C10-C11  1.519
C11-N12  1.454
N12-C13  1.446
C13-C14  1.506
C14=O15  1.189
C14-O16  1.390
O16-C17  1.351
C17:N18  1.344
N18:N19  1.310
N19:N20  1.317
N20:N21  1.322
C13-C5   1.557
N21:C17  1.320
C11-C7   1.526

angle      value (degrees)
C1-S2-O3   107.2
C1-S2-O4   107.9
C1-S2-C5   105.6
O3-S2-O4   119.5
O3-S2-C5   106.7
O4-S2-C5   109.1
S2-C5-C6   108.8
S2-C5-C13  114.5
C6-C5-C13  109.3
C5-C6-C7   110.0
C6-C7-C8   118.9
C6-C7-C11  110.5
C8-C7-C11  101.5
C7-C8-C9   103.4

CS(=O)(=O)[C@H]1C[C@H]2CCCC[C@H]2C1:

bond     length (Å)
C1-S2    1.768
S2=O3    1.435
S2=O4    1.437
S2-C5    1.778
C5-C6    1.536
C6-C7    1.532
C7-C8    1.525
C8-C9    1.526
C9-C10   1.525
C10-C11  1.524
C11-C12  1.529
C12-C13  1.535
C13-C5   1.553
C12-C7   1.536

angle      value (degrees)
C1-S2-O3   108.0
C1-S2-O4   107.7
C1-S2-C5   103.6
O3-S2-O4   119.5
O3-S2-C5   108.1
O4-S2-C5   108.9
S2-C5-C6   113.5
S2-C5-C13  110.1
C6-C5-C13  106.6
C5-C6-C7   103.4
C6-C7-C8   115.5
C6-C7-C12  102.9
C8-C7-C12  114.2
C7-C8-C9   112.8